Reaction thermochemistry, calculated (gas phase, 298.15 K, ±0.5 to 1.1 kcal/mol)

reaction: type; heat of reaction (kcal/mol)
COc1ccc(NC(C)=O)nn1 + ClCl ⇌ COc1nnc(NC(C)=O)cc1Cl + Cl: chlorination of the aromatic ring; -26.8
CCC(O)C(O)C=O + NO ⇌ CCC(O)C(O)C=NO + O: oxime formation; -11.8
COCNC(=O)CC(=O)O + O ⇌ COCN + O=C(O)CC(=O)O: hydrolysis of the C(=O)-N bond; 7.0
CCC(O)(C[N+](=O)[O-])OC ⇌ CC=C(C[N+](=O)[O-])OC + O: loss of water; 17.5
c1cc2oncc2cn1 + O[N+](=O)[O-] ⇌ O=[N+]([O-])c1nccc2oncc12 + O: nitration of the aromatic ring with nitric acid; -27.6
CC(C)C1CCCC(Sc2cnc3ccccc3c2)SC1 + ClCl ⇌ CC(CCl)C1CCCC(Sc2cnc3ccccc3c2)SC1 + Cl: chlorination of a saturated carbon; -27.4
CS(=O)(=O)C=CCBr + Br ⇌ CS(=O)(=O)C(Br)CCBr: addition of hydrogen bromide to the C=C bond; -17.0
NCC#CCO + ClCl ⇌ NC(Cl)C#CCO + Cl: chlorination of a saturated carbon; -31.2
C=CC1COC(C=O)C1 + C ⇌ C=C + CC1COC(C=O)C1: exchange of groups with methane; 4.9
CC(=O)Nc1cocc1Cl + ClCl ⇌ CC(=O)Nc1coc(Cl)c1Cl + Cl: chlorination of the aromatic ring; -26.0